**Reaction thermochemistry, calculated (isolated molecules, 298.15 K, ±0.4 to 0.9 kcal/mol)**

| reaction | reaction enthalpy (kcal/mol) | Gibbs energy of reaction (kcal/mol) | log10 K |
| --- | --- | --- | --- |
| CSc1nc(S(C)(=O)=O)c[nH]1 + chlorine, ClCl → CSc1nc(S(=O)(=O)CCl)c[nH]1 + hydrogen chloride, Cl | -23.5 | -22.8 | 16.7 |
| CSc1nc(S(C)(=O)=O)c[nH]1 + chlorine, ClCl → CS(=O)(=O)c1c[nH]c(SCCl)n1 + hydrogen chloride, Cl | -25.4 | -24.4 | 17.9 |
| CSc1nc(S(C)(=O)=O)c[nH]1 + nitric acid, O[N+](=O)[O-] → CSc1nc(S(C)(=O)=O)c([N+](=O)[O-])[nH]1 + water, O | -20.3 | -18.6 | 13.6 |
| CSc1nc(S(C)(=O)=O)c[nH]1 + chlorine, ClCl → CSc1nc(S(C)(=O)=O)c(Cl)[nH]1 + hydrogen chloride, Cl | -23.1 | -22.5 | 16.5 |
| CSc1nc(S(C)(=O)=O)c[nH]1 + hydrogen peroxide, OO → CS(=O)c1nc(S(C)(=O)=O)c[nH]1 + water, O | -49.2 | -47.4 | 34.8 |
| CC(C)(C)CN=CCc1ccccc1 + nitric acid, O[N+](=O)[O-] → CC(C)(C)CN=CCc1ccc([N+](=O)[O-])cc1 + water, O | -30.4 | -28.9 | 21.2 |
| CC(C)(C)CN=CCc1ccccc1 + nitric acid, O[N+](=O)[O-] → CC(C)(C)CN=CCc1ccccc1[N+](=O)[O-] + water, O | -29.9 | -27.5 | 20.1 |
| CC(C)(C)CN=CCc1ccccc1 + methane, C → C=NCC(C)(C)C + ethylbenzene, CCc1ccccc1 | 8.7 | 5.8 | -4.3 |
| CC(C)(C)CN=CCc1ccccc1 + chlorine, ClCl → CC(C)(C)C(Cl)N=CCc1ccccc1 + hydrogen chloride, Cl | -31.9 | -31.0 | 22.7 |
| CC(C)(C)CN=CCc1ccccc1 + chlorine, ClCl → CC(C)(C)CN=CC(Cl)c1ccccc1 + hydrogen chloride, Cl | -28.3 | -27.6 | 20.3 |
| CC(C)(C)CN=CCc1ccccc1 + chlorine, ClCl → CC(C)(C)CN=CCc1cccc(Cl)c1 + hydrogen chloride, Cl | -29.6 | -28.8 | 21.1 |
| CC(C)(C)CN=CCc1ccccc1 + chlorine, ClCl → CC(C)(C)CN=CCc1ccccc1Cl + hydrogen chloride, Cl | -29.7 | -28.8 | 21.1 |
| CC(C)(C)CN=CCc1ccccc1 + methane, C → ethane, CC + CC(C)CN=CCc1ccccc1 | 5.3 | 3.9 | -2.8 |
| C=CCCC(C=C)N(C)C + 1,3-butadiene, C=CC=C → C=CC(CCC1CC=CCC1)N(C)C | -38.8 | -23.8 | 17.4 |
| C=CCCC(C=C)N(C)C + bromine, BrBr → C=CCCC(C(Br)CBr)N(C)C | -27.6 | -15.0 | 11.0 |
| C=CCCC(C=C)N(C)C + chlorine, ClCl → C=CCCC(Cl)(C=C)N(C)C + hydrogen chloride, Cl | -35.1 | -33.4 | 24.4 |
| C=CCCC(C=C)N(C)C + methane, C → ethylene, C=C + C=CCCC(C)N(C)C | 5.1 | 4.3 | -3.2 |
| C=CCCC(C=C)N(C)C + hydrogen, [H][H] → C=CC(CCCC)N(C)C | -29.5 | -21.2 | 15.5 |
| C=CCCC(C=C)N(C)C + hydrogen bromide, Br → C=CC(CCCCBr)N(C)C | -16.9 | -5.7 | 4.1 |
| C=CCCC(C=C)N(C)C + hydrogen bromide, Br → C=CCCC(C(C)Br)N(C)C | -16.8 | -5.6 | 4.1 |
| C=CCCC(C=C)N(C)C + chlorine, ClCl → C=CC(Cl)CC(C=C)N(C)C + hydrogen chloride, Cl | -30.5 | -29.7 | 21.8 |
| C1=CCC=CC1 + chlorine, ClCl → ClC1C=CCC=C1 + hydrogen chloride, Cl | -30.6 | -30.9 | 22.7 |
| C1=CCC=CC1 + hydrogen chloride, Cl → ClC1CC=CCC1 | -14.6 | -4.4 | 3.2 |
| C1=CCC=CC1 + water, O → OC1CC=CCC1 | -8.9 | 2.0 | -1.5 |
| C1=CCC=CC1 + hydrogen, [H][H] → cyclohexene, C1=CCCCC1 | -26.6 | -17.9 | 13.1 |
| C1=CCC=CC1 + bromine, BrBr → BrC1CC=CCC1Br | -28.9 | -17.5 | 12.8 |
| C1=CCC=CC1 + hydrogen bromide, Br → BrC1CC=CCC1 | -16.4 | -6.2 | 4.5 |